Reaction energies (computed, isolated molecules, 298.15 K, machine-learned potential, ±0.03 eV)

{"reaction": "NC(=O)c1sc(O)cc1Cl + Cl -> NC(=O)c1ccc(O)s1 + ClCl", "type": "reverse of the chlorination of the aromatic ring", "reaction_enthalpy_ev": 1.231}
{"reaction": "NC(=O)c1cc([N+](=O)[O-])c(O)s1 + O -> NC(=O)c1ccc(O)s1 + O[N+](=O)[O-]", "type": "reverse of the nitration of the aromatic ring with nitric acid", "reaction_enthalpy_ev": 1.524}
{"reaction": "Cc1ccc(O)s1 + NC=O -> NC(=O)c1ccc(O)s1 + C", "type": "reverse of the exchange of groups with methane", "reaction_enthalpy_ev": -0.405}
{"reaction": "NC(=O)c1sc(O)cc1[N+](=O)[O-] + O -> NC(=O)c1ccc(O)s1 + O[N+](=O)[O-]", "type": "reverse of the nitration of the aromatic ring with nitric acid", "reaction_enthalpy_ev": 1.162}
{"reaction": "N + O=C(O)c1ccc(O)s1 -> NC(=O)c1ccc(O)s1 + O", "type": "reverse of the hydrolysis of the C(=O)-N bond", "reaction_enthalpy_ev": -0.003}
{"reaction": "NC(=O)c1cc(Cl)c(O)s1 + Cl -> NC(=O)c1ccc(O)s1 + ClCl", "type": "reverse of the chlorination of the aromatic ring", "reaction_enthalpy_ev": 1.245}
{"reaction": "C=C(COC=CBr)Cc1cccc(Cl)c1 + Cl -> C=C(COC=CBr)Cc1ccccc1 + ClCl", "type": "reverse of the chlorination of the aromatic ring", "reaction_enthalpy_ev": 1.270}
{"reaction": "C=C(COCCBr)Cc1ccccc1 -> C=C(COC=CBr)Cc1ccccc1 + [H][H]", "type": "reverse of the hydrogenation of the C=C bond", "reaction_enthalpy_ev": 1.248}
{"reaction": "C=C(Cc1ccccc1)C(Cl)OC=CBr + Cl -> C=C(COC=CBr)Cc1ccccc1 + ClCl", "type": "reverse of the chlorination of a saturated carbon", "reaction_enthalpy_ev": 1.326}
{"reaction": "CC(Cl)(COC=CBr)Cc1ccccc1 -> C=C(COC=CBr)Cc1ccccc1 + Cl", "type": "reverse of the addition of hydrogen chloride to the C=C bond", "reaction_enthalpy_ev": 0.731}
{"reaction": "C=C(COCC(O)Br)Cc1ccccc1 -> C=C(COC=CBr)Cc1ccccc1 + O", "type": "reverse of the addition of water to the C=C bond", "reaction_enthalpy_ev": 0.571}
{"reaction": "C=C(COC=CBr)Cc1ccccc1[N+](=O)[O-] + O -> C=C(COC=CBr)Cc1ccccc1 + O[N+](=O)[O-]", "type": "reverse of the nitration of the aromatic ring with nitric acid", "reaction_enthalpy_ev": 1.223}
{"reaction": "C=C(COC(Br)CBr)Cc1ccccc1 -> C=C(COC=CBr)Cc1ccccc1 + Br", "type": "reverse of the addition of hydrogen bromide to the C=C bond", "reaction_enthalpy_ev": 0.796}
{"reaction": "C=C(C)COC=CBr + Cc1ccccc1 -> C=C(COC=CBr)Cc1ccccc1 + C", "type": "reverse of the exchange of groups with methane", "reaction_enthalpy_ev": -0.168}
{"reaction": "CC(=O)NCNC(C)=O + CS(C)(=O)=O -> CC(=O)NCNC(=O)CS(C)(=O)=O + C", "type": "reverse of the exchange of groups with methane", "reaction_enthalpy_ev": -0.044}
{"reaction": "CC(=O)O + CS(=O)(=O)CC(=O)NCN -> CC(=O)NCNC(=O)CS(C)(=O)=O + O", "type": "reverse of the hydrolysis of the C(=O)-N bond", "reaction_enthalpy_ev": -0.192}
{"reaction": "CC(=O)NCNC(=O)CS(=O)(=O)CCl + Cl -> CC(=O)NCNC(=O)CS(C)(=O)=O + ClCl", "type": "reverse of the chlorination of a saturated carbon", "reaction_enthalpy_ev": 0.998}
{"reaction": "CC + CS(=O)(=O)CC(=O)NCNC=O -> CC(=O)NCNC(=O)CS(C)(=O)=O + C", "type": "reverse of the exchange of groups with methane", "reaction_enthalpy_ev": -0.415}
{"reaction": "CC(=O)NC(Cl)NC(=O)CS(C)(=O)=O + Cl -> CC(=O)NCNC(=O)CS(C)(=O)=O + ClCl", "type": "reverse of the chlorination of a saturated carbon", "reaction_enthalpy_ev": 1.309}
{"reaction": "CO + COC1CCCCC1C(=O)O -> COC(=O)C1CCCCC1OC + O", "type": "reverse of the hydrolysis of the C(=O)-O bond", "reaction_enthalpy_ev": -0.221}
{"reaction": "COC1CCCCC1C(=O)OCCl + Cl -> COC(=O)C1CCCCC1OC + ClCl", "type": "reverse of the chlorination of a saturated carbon", "reaction_enthalpy_ev": 1.168}
{"reaction": "COC(=O)C1CCC(Cl)CC1OC + Cl -> COC(=O)C1CCCCC1OC + ClCl", "type": "reverse of the chlorination of a saturated carbon", "reaction_enthalpy_ev": 1.365}
{"reaction": "COC1CCCCC1C + COC=O -> COC(=O)C1CCCCC1OC + C", "type": "reverse of the exchange of groups with methane", "reaction_enthalpy_ev": -0.410}
{"reaction": "CN + Cc1ccc2ccccc2n1 -> NCc1ccc2ccccc2n1 + C", "type": "reverse of the exchange of groups with methane", "reaction_enthalpy_ev": -0.193}
{"reaction": "NC(Cl)c1ccc2ccccc2n1 + Cl -> NCc1ccc2ccccc2n1 + ClCl", "type": "reverse of the chlorination of a saturated carbon", "reaction_enthalpy_ev": 1.506}
{"reaction": "NCc1ccc2c(Cl)cccc2n1 + Cl -> NCc1ccc2ccccc2n1 + ClCl", "type": "reverse of the chlorination of the aromatic ring", "reaction_enthalpy_ev": 1.270}
{"reaction": "NCc1ccc2ccc([N+](=O)[O-])cc2n1 + O -> NCc1ccc2ccccc2n1 + O[N+](=O)[O-]", "type": "reverse of the nitration of the aromatic ring with nitric acid", "reaction_enthalpy_ev": 1.296}
{"reaction": "NCc1cc(Cl)c2ccccc2n1 + Cl -> NCc1ccc2ccccc2n1 + ClCl", "type": "reverse of the chlorination of the aromatic ring", "reaction_enthalpy_ev": 1.278}
{"reaction": "NCc1nc2ccccc2cc1[N+](=O)[O-] + O -> NCc1ccc2ccccc2n1 + O[N+](=O)[O-]", "type": "reverse of the nitration of the aromatic ring with nitric acid", "reaction_enthalpy_ev": 1.138}